Computed geometry (gas phase, Å, at the energy minimum)

32
C12H15BrF3N
H 0.124 -3.733 -2.184
C 0.515 -1.204 1.537
C -1.353 1.412 1.201
H 1.748 -3.014 -2.069
H 1.816 0.460 1.951
C 0.875 -3.887 0.347
F -2.355 3.266 -2.711
C -2.065 3.890 -1.559
H 0.403 0.357 2.992
H 1.076 -1.861 2.200
H -1.899 0.870 1.962
C 0.040 2.825 -0.741
H -3.101 2.419 0.465
C 0.026 1.233 1.083
H 1.963 -4.018 0.333
H 0.332 -1.984 -2.355
H 0.563 -0.687 -0.573
C -1.335 2.988 -0.611
H 0.540 -3.812 1.377
H 0.407 -4.761 -0.101
C 0.687 -2.871 -1.834
C 0.875 -1.482 0.095
H 1.782 1.817 0.001
F -3.224 4.322 -1.052
C 0.713 1.952 0.104
N 0.478 -2.711 -0.406
C 0.748 0.249 1.963
C -2.035 2.282 0.361
F -1.342 4.970 -1.880
H 0.581 3.381 -1.494
Br 2.961 -1.221 -0.041
H -0.547 -1.447 1.640

Structure: CN(C)[C@H](Br)CCc1ccc(C(F)(F)F)cc1

27
C7H13N3O2S2
N 0.511 -1.511 1.277
H -0.143 -2.194 -1.818
H 0.877 -2.006 2.073
H -1.864 -2.484 0.511
C -1.074 3.878 -1.013
H -1.176 3.619 -2.064
C 1.109 -3.569 0.126
O 0.831 2.615 -0.404
S -1.750 2.556 0.023
H -0.321 0.095 -0.365
H 1.722 -3.902 -0.708
H 0.157 2.295 1.523
H 1.025 4.382 -1.365
H 0.492 4.515 0.330
C 0.392 3.943 -0.598
N -0.400 -1.950 -0.868
H 1.639 -3.779 1.053
C -0.048 1.990 0.499
C -1.382 -2.889 -0.373
H -2.122 -3.114 -1.134
C 0.788 -2.076 -0.025
H -1.591 4.813 -0.811
N 0.089 0.588 0.418
H 1.607 -1.549 -0.521
S -0.489 -4.435 0.099
O 0.676 0.318 2.616
C 0.447 -0.149 1.517

Structure: O=C(N[C@H]1CSCN1)N[C@H]1OCCS1

43
C14H22F3NO2S
C -0.046 3.887 -1.560
H -0.685 1.884 1.952
C -1.258 0.367 0.571
H 1.807 1.566 1.720
C 1.478 -3.410 0.392
H 2.696 0.751 -0.387
H -0.686 3.719 -2.421
S -1.245 -1.510 0.636
H 1.637 -5.338 1.573
H 0.910 4.300 -1.897
N -2.578 0.884 0.824
C 0.994 2.756 0.196
H 1.120 0.340 -0.965
H 1.985 3.095 -0.134
C -3.125 0.501 2.115
H -3.731 -0.480 -0.337
O 0.136 2.645 -0.921
H -0.524 4.608 -0.890
H -0.043 0.303 2.354
C -0.143 -1.926 -0.729
C -3.514 0.591 -0.246
F 3.229 -3.996 -1.802
H -0.190 -1.142 -1.482
H -3.352 -0.572 2.173
C 1.724 0.382 -0.061
C 1.108 1.409 0.891
H 2.931 -1.244 0.740
H -3.103 0.946 -1.191
C -0.229 0.987 1.527
H 1.366 -1.082 1.509
C 2.320 -3.158 -2.299
C 1.883 -1.013 0.554
H -4.446 1.121 -0.054
H -1.012 0.618 -0.459
H -0.521 -2.841 -1.177
F 2.760 -2.746 -3.481
H -2.426 0.750 2.910
O 2.134 -2.074 -1.534
H 0.598 3.505 0.893
C 1.558 -4.431 1.025
C 1.327 -2.138 -0.317
F 1.203 -3.867 -2.497
H -4.048 1.052 2.286

Structure: C#C[C@]1(OC(F)(F)F)CC[C@@H](COC)C[C@H](N(C)C)SC1